## Computed bond lengths and angles (isolated molecules, atoms numbered as in the SMILES, hydrogens last)

### O[C@@H](c1nccc2sccc12)[C@@]12N[C@H]3CCO[C@@H]3[C@H]1CO2

| bond | length (Å) |
| --- | --- |
| O1-C2 | 1.408 |
| C2-C3 | 1.518 |
| C3:N4 | 1.327 |
| N4:C5 | 1.348 |
| C5:C6 | 1.378 |
| C6:C7 | 1.396 |
| C7:S8 | 1.723 |
| S8:C9 | 1.730 |
| C9:C10 | 1.355 |
| C10:C11 | 1.435 |
| C2-C12 | 1.556 |
| C12-N13 | 1.439 |
| N13-C14 | 1.483 |
| C14-C15 | 1.511 |
| C15-C16 | 1.566 |
| C16-O17 | 1.451 |
| O17-C18 | 1.408 |
| C18-C19 | 1.507 |
| C19-C20 | 1.537 |
| C20-O21 | 1.469 |
| C11:C3 | 1.406 |
| C19-C12 | 1.524 |
| C11:C7 | 1.407 |
| O21-C12 | 1.490 |
| C18-C14 | 1.550 |

| angle | value (degrees) |
| --- | --- |
| O1-C2-C3 | 109.3 |
| O1-C2-C12 | 113.1 |
| C3-C2-C12 | 107.6 |
| C2-C3-N4 | 113.8 |
| C2-C3-C11 | 124.2 |
| N4-C3-C11 | 122.0 |
| C3-N4-C5 | 119.6 |
| N4-C5-C6 | 123.5 |
| C5-C6-C7 | 116.8 |
| C6-C7-S8 | 127.7 |
| C6-C7-C11 | 120.8 |
| S8-C7-C11 | 111.6 |
| C7-S8-C9 | 91.1 |
| S8-C9-C10 | 113.5 |

### O[C@@H](c1nccc2sccc12)[C@]12N[C@@H]3CCO[C@@H]3[C@H]1CO2

| bond | length (Å) |
| --- | --- |
| O1-C2 | 1.409 |
| C2-C3 | 1.514 |
| C3:N4 | 1.325 |
| N4:C5 | 1.348 |
| C5:C6 | 1.379 |
| C6:C7 | 1.396 |
| C7:S8 | 1.724 |
| S8:C9 | 1.731 |
| C9:C10 | 1.355 |
| C10:C11 | 1.436 |
| C2-C12 | 1.527 |
| C12-N13 | 1.429 |
| N13-C14 | 1.469 |
| C14-C15 | 1.518 |
| C15-C16 | 1.523 |
| C16-O17 | 1.427 |
| O17-C18 | 1.428 |
| C18-C19 | 1.518 |
| C19-C20 | 1.527 |
| C20-O21 | 1.448 |
| C11:C3 | 1.406 |
| C19-C12 | 1.552 |
| C11:C7 | 1.406 |
| O21-C12 | 1.447 |
| C18-C14 | 1.544 |

| angle | value (degrees) |
| --- | --- |
| O1-C2-C3 | 110.4 |
| O1-C2-C12 | 109.3 |
| C3-C2-C12 | 111.5 |
| C2-C3-N4 | 114.6 |
| C2-C3-C11 | 123.2 |
| N4-C3-C11 | 122.1 |
| C3-N4-C5 | 119.4 |
| N4-C5-C6 | 123.7 |
| C5-C6-C7 | 116.8 |
| C6-C7-S8 | 127.9 |
| C6-C7-C11 | 120.6 |
| S8-C7-C11 | 111.5 |
| C7-S8-C9 | 91.2 |
| S8-C9-C10 | 113.5 |

### O[C@@H](c1nccnn1)[C@@]12CCCC[C@@H]1NCCC2

| bond | length (Å) |
| --- | --- |
| O1-C2 | 1.414 |
| C2-C3 | 1.507 |
| C3:N4 | 1.344 |
| N4:C5 | 1.321 |
| C5:C6 | 1.395 |
| C6:N7 | 1.325 |
| N7:N8 | 1.330 |
| C2-C9 | 1.560 |
| C9-C10 | 1.535 |
| C10-C11 | 1.525 |
| C11-C12 | 1.522 |
| C12-C13 | 1.523 |
| C13-C14 | 1.533 |
| C14-N15 | 1.465 |
| N15-C16 | 1.458 |
| C16-C17 | 1.520 |
| C17-C18 | 1.527 |
| N8:C3 | 1.332 |
| C14-C9 | 1.545 |
| C18-C9 | 1.537 |

| angle | value (degrees) |
| --- | --- |
| O1-C2-C3 | 109.8 |
| O1-C2-C9 | 111.1 |
| C3-C2-C9 | 112.8 |
| C2-C3-N4 | 118.6 |
| C2-C3-N8 | 115.9 |
| N4-C3-N8 | 125.5 |
| C3-N4-C5 | 114.8 |
| N4-C5-C6 | 121.0 |
| C5-C6-N7 | 121.5 |
| C6-N7-N8 | 117.7 |
| N7-N8-C3 | 119.5 |
| C2-C9-C10 | 108.9 |
| C2-C9-C14 | 106.3 |
| C2-C9-C18 | 111.5 |